Tautomers, calculated (isolated molecules, 298.15 K, ±0.5 kcal/mol)

| tautomer A | tautomer B | ΔH (A to B) (kcal/mol) | ΔG (A to B) (kcal/mol) | B at equilibrium (%) |
| --- | --- | --- | --- | --- |
| CC(=O)Nc1ccc(C)o1 | CC(O)=Nc1ccc(C)o1 | 6.8 | 7.7 | <1 |
| CC(=O)Nc1ccc(C)o1 | C=C(O)Nc1ccc(C)o1 | 24.5 | 24.7 | <1 |
| CC(=O)Nc1ccc(C)o1 | CC(=O)N=C1CC=C(C)O1 | 8.7 | 9.4 | <1 |
| CC(=O)Nc1ccc(C)o1 | C=C(O)N=C1CC=C(C)O1 | 26.6 | 27.5 | <1 |
| O=C1CC([N+](=O)[O-])CCN1[N+](=O)[O-] | O=[N+]([O-])N1CCC(=[N+]([O-])O)C=C1O | 15.9 | 15.9 | <1 |
| O=C1CC([N+](=O)[O-])CCN1[N+](=O)[O-] | O=C1CC(=[N+]([O-])O)CCN1[N+](=O)[O-] | 11.8 | 11.1 | <1 |
| O=C1CC([N+](=O)[O-])CCN1[N+](=O)[O-] | O=[N+]([O-])C1C=C(O)N([N+](=O)[O-])CC1 | 11.6 | 11.8 | <1 |
| CC(=O)NC1CN(C#N)CCO1 | CC(O)=NC1CN(C#N)CCO1 | 9.5 | 10.7 | <1 |
| CC(=O)NC1CN(C#N)CCO1 | C=C(O)NC1CN(C#N)CCO1 | 24.1 | 25.5 | <1 |
| COC(=O)COCOC(C)=O | C=C(O)OCOC=C(O)OC | 51.8 | 52.5 | <1 |
| COC(=O)COCOC(C)=O | COC(O)=COCOC(C)=O | 24.0 | 25.0 | <1 |
| COC(=O)COCOC(C)=O | C=C(O)OCOCC(=O)OC | 23.5 | 25.0 | <1 |